# Electron affinities of radicals (calculated, gas phase, 298.15 K, ±1.8 kJ/mol)

radical: anion | electron affinity (kJ/mol)
NCCC(O)CO[O]: NCCC(O)CO[O-] | 203.4
NCCC([O])COO: NCCC([O-])COO | 210.9
NCCC([O])CF: NCCC([O-])CF | 230.4
NCCC(O)C[S]: NCCC(O)C[S-] | 232.9
NCCC([O])CN: NCCC([O-])CN | 239.8